Calculated reaction enthalpies from bond strengths (isolated molecules, 298.15 K, bond dissociation enthalpies in kJ/mol, machine-learned potential, ±2 kJ/mol)

O=Cc1csc(Cl)n1 + hydrogen sulfide (S) → O=CS + Clc1nccs1: ΔH 11.0 kJ/mol
  broken: C-C in O=Cc1csc(Cl)n1 420.3, S-H in hydrogen sulfide (S) 380.5
  formed: C-S in O=CS 309.2, C-H in Clc1nccs1 480.6

O=Cc1csc(S)n1 + chloromethane (CCl) → Cc1csc(S)n1 + O=CCl: ΔH -25.7 kJ/mol
  broken: C-C in O=Cc1csc(S)n1 420.3, C-Cl in chloromethane (CCl) 349.7
  formed: C-C in Cc1csc(S)n1 448.6, C-Cl in O=CCl 347.1

O=Cc1cscn1 + hydrogen bromide (Br) → Brc1cscn1 + formaldehyde (C=O): ΔH 74.1 kJ/mol
  broken: C-C in O=Cc1cscn1 420.4, Br-H in hydrogen bromide (Br) 364.7
  formed: C-Br in Brc1cscn1 342.5, C-H in formaldehyde (C=O) 368.5

O=Cc1nc(Cl)cs1 + methane (C) → CC(=O)c1nc(Cl)cs1 + hydrogen ([H][H]): ΔH 17.6 kJ/mol
  broken: C-H in O=Cc1nc(Cl)cs1 389.4, C-H in methane (C) 438.0
  formed: C-C in CC(=O)c1nc(Cl)cs1 374.4, H-H in hydrogen ([H][H]) 435.4

O=[N+]([O-])c1csc(S)n1 + chloromethane (CCl) → nitromethane (C[N+](=O)[O-]) + Sc1nc(Cl)cs1: ΔH -12.2 kJ/mol
  broken: N-C in O=[N+]([O-])c1csc(S)n1 296.1, C-Cl in chloromethane (CCl) 349.7
  formed: N-C in nitromethane (C[N+](=O)[O-]) 253.2, C-Cl in Sc1nc(Cl)cs1 404.8

O=[N+]([O-])c1nccs1 + chlorine (ClCl) → O=[N+]([O-])c1nc(Cl)cs1 + hydrogen chloride (Cl): ΔH -110.0 kJ/mol
  broken: C-H in O=[N+]([O-])c1nccs1 483.1, Cl-Cl in chlorine (ClCl) 242.0
  formed: C-Cl in O=[N+]([O-])c1nc(Cl)cs1 404.0, H-Cl in hydrogen chloride (Cl) 431.1

OCc1csc(S)n1 + hydrogen chloride (Cl) → Sc1nc(CCl)cs1 + water (O): ΔH -18.4 kJ/mol
  broken: C-O in OCc1csc(S)n1 342.5, Cl-H in hydrogen chloride (Cl) 431.1
  formed: C-Cl in Sc1nc(CCl)cs1 295.6, O-H in water (O) 496.4